Bond dissociation enthalpy by substituent (calculated, isolated molecules, 298.15 K, machine-learned potential, ±0.02 eV)

substituent,molecule,product,bond dissociation enthalpy (eV)
fluoro,CC(N)CF,C[CH]N + [CH2]F,3.728
cyano,CC(N)CC#N,C[CH]N + [CH2]C#N,3.368
vinyl,C=CCC(C)N,[CH2]C=C + C[CH]N,2.971
carboxy,CC(N)CC(=O)O,C[CH]N + [CH2]C(=O)O,3.504
dimethylamino,CC(N)CN(C)C,C[CH]N + [CH2]N(C)C,3.275
trifluoromethyl,CC(N)CC(F)(F)F,C[CH]N + [CH2]C(F)(F)F,3.728
formyl,CC(N)CC=O,C[CH]N + [CH2]C=O,3.353
acetamido,CC(=O)NCC(C)N,[CH2]NC(C)=O + C[CH]N,3.399
cyclopropyl,CC(N)CC1CC1,C[CH]N + [CH2]C1CC1,3.477
phenyl,CC(N)Cc1ccccc1,C[CH]N + [CH2]c1ccccc1,3.116
hydroxymethyl,CC(N)CCO,C[CH]N + [CH2]CO,3.713
methoxycarbonyl,COC(=O)CC(C)N,[CH2]C(=O)OC + C[CH]N,3.503
benzyl,CC(N)CCc1ccccc1,C[CH]N + [CH2]Cc1ccccc1,3.618
bromo,CC(N)CBr,C[CH]N + [CH2]Br,3.649
acetyl,CC(=O)CC(C)N,[CH2]C(C)=O + C[CH]N,3.417
acetoxy,CC(=O)OCC(C)N,[CH2]OC(C)=O + C[CH]N,3.619
tert-butyl,CC(N)CC(C)(C)C,C[CH]N + [CH2]C(C)(C)C,3.491
carbamoyl,CC(N)CC(N)=O,C[CH]N + [CH2]C(N)=O,3.541
methoxy,COCC(C)N,[CH2]OC + C[CH]N,3.510
aminomethyl,CC(N)CCN,C[CH]N + [CH2]CN,3.600
ethyl,CCCC(C)N,[CH2]CC + C[CH]N,3.564
hydroxy,CC(N)CO,C[CH]N + [CH2]O,3.562
amino,CC(N)CN,C[CH]N + [CH2]N,3.328
chloro,CC(N)CCl,C[CH]N + [CH2]Cl,3.597
methyl,CCC(C)N,[CH2]C + C[CH]N,3.552
methylsulfonyl,CC(N)CS(C)(=O)=O,C[CH]N + [CH2]S(C)(=O)=O,3.770
isopropyl,CC(C)CC(C)N,[CH2]C(C)C + C[CH]N,3.563
methylthio,CSCC(C)N,[CH2]SC + C[CH]N,3.304
nitro,CC(N)C[N+](=O)[O-],C[CH]N + [CH2][N+](=O)[O-],3.630
ethynyl,C#CCC(C)N,C#C[CH2] + C[CH]N,3.165
H,CC(C)N,[CH3] + C[CH]N,3.606
mercapto,CC(N)CS,C[CH]N + [CH2]S,3.379

substituent,molecule,product,bond dissociation enthalpy (eV)
2-thienyl,CSc1ccc(-c2cccs2)[nH]1,CSC1=CC=C(c2cccs2)[N]1 + [H],3.496
hydroxy,CSc1ccc(O)[nH]1,CSC1=CC=C(O)[N]1 + [H],3.139
H,CSc1ccc[nH]1,CSC1=CC=C[N]1 + [H],3.699
allyl,C=CCc1ccc(SC)[nH]1,C=CCC1=CC=C(SC)[N]1 + [H],3.715
chloro,CSc1ccc(Cl)[nH]1,CSC1=CC=C(Cl)[N]1 + [H],3.496
ethyl,CCc1ccc(SC)[nH]1,CCC1=CC=C(SC)[N]1 + [H],3.590
methyl,CSc1ccc(C)[nH]1,CSC1=CC=C(C)[N]1 + [H],3.583
acetamido,CSc1ccc(NC(C)=O)[nH]1,CSC1=CC=C(NC(C)=O)[N]1 + [H],3.470
nitro,CSc1ccc([N+](=O)[O-])[nH]1,CSC1=CC=C([N+](=O)[O-])[N]1 + [H],3.881
acetoxy,CSc1ccc(OC(C)=O)[nH]1,CSC1=CC=C(OC(C)=O)[N]1 + [H],3.567
trifluoromethyl,CSc1ccc(C(F)(F)F)[nH]1,CSC1=CC=C(C(F)(F)F)[N]1 + [H],3.752
methoxy,COc1ccc(SC)[nH]1,COC1=CC=C(SC)[N]1 + [H],3.296
bromo,CSc1ccc(Br)[nH]1,CSC1=CC=C(Br)[N]1 + [H],3.525
methylsulfinyl,CSc1ccc(S(C)=O)[nH]1,CSC1=CC=C(S(C)=O)[N]1 + [H],3.757
phenyl,CSc1ccc(-c2ccccc2)[nH]1,CSC1=CC=C(c2ccccc2)[N]1 + [H],3.579
isopropyl,CSc1ccc(C(C)C)[nH]1,CSC1=CC=C(C(C)C)[N]1 + [H],3.683